**Proton affinities (calculated, isolated molecules, 298.15 K, ±0.5 kcal/mol)**

COP(=O)(O)OCS(C)(=O)=O

ion formed: atom | proton affinity (kcal/mol)
- COP(O)(=[OH+])OCS(C)(=O)=O: O | 207.7

COP(=O)(O)OCSC

- COP(O)(=[OH+])OCSC: O | 212.6
- COP(=O)(O)OC[SH+]C: S | 197.6
- C[OH+]P(=O)(O)OCSC: O | 188.6
- COP(=O)([OH2+])OCSC: O | 184.1

COP(=O)(O)OC[N+](=O)[O-]

- COP(O)(=[OH+])OC[N+](=O)[O-]: O | 201.1
- C[OH+]P(=O)(O)OC[N+](=O)[O-]: O | 181.5
- COP(=O)(O)[OH+]C[N+](=O)[O-]: O | 165.9

COP(=O)(O)OC[Si](C)(C)C

- COP(O)(=[OH+])OC[Si](C)(C)C: O | 212.8
- COP(=O)(O)[OH+]C[Si](C)(C)C: O | 187.7
- C[OH+]P(=O)(O)OC[Si](C)(C)C: O | 183.8
- COP(=O)([OH2+])OC[Si](C)(C)C: O | 178.0

COP(=O)(O)OCc1ccc(C(F)(F)F)cc1

- COP(O)(=[OH+])OCc1ccc(C(F)(F)F)cc1: O | 208.7
- C[OH+]P(=O)(O)OCc1ccc(C(F)(F)F)cc1: O | 184.1
- COP(=O)(O)[OH+]Cc1ccc(C(F)(F)F)cc1: O | 181.6
- COP(=O)([OH2+])OCc1ccc(C(F)(F)F)cc1: O | 179.2

COP(=O)(O)OCc1ccc(F)cc1

- COP(O)(=[OH+])OCc1ccc(F)cc1: O | 211.1
- C[OH+]P(=O)(O)OCc1ccc(F)cc1: O | 187.7
- COP(=O)(O)[OH+]Cc1ccc(F)cc1: O | 185.1
- COP(=O)([OH2+])OCc1ccc(F)cc1: O | 181.5

COP(=O)(O)OCc1ccco1

- COP(O)(=[OH+])OCc1ccco1: O | 215.1
- C[OH+]P(=O)(O)OCc1ccco1: O | 191.0
- COP(=O)([OH2+])OCc1ccco1: O | 186.3
- COP(=O)(O)[OH+]Cc1ccco1: O | 186.1

C#CCCOP(=O)(O)OP(=O)(O)O

- C#CCCOP(=O)(O)OP(O)(O)=[OH+]: O | 211.7
- C#CCCOP(O)(=[OH+])OP(=O)(O)O: O | 210.5
- C#CCCOP(=O)(O)[OH+]P(=O)(O)O: O | 178.6